Conformers (computed, isolated molecules, atoms numbered as in the SMILES, hydrogens last, ±0.4 kJ/mol)

C=C(C)CN(C)/C=C/P(C)C

conformer,shape,ΔE (kJ/mol)
1,C1-C2-C4-N5 120°; C2-C4-N5-C6 -62°; C4-N5-C7-C8 -157°; C7-C8-P9-C10 -131°,0.00
2,C1-C2-C4-N5 -4°; C2-C4-N5-C6 -84°; C4-N5-C7-C8 0°; C7-C8-P9-C10 130°,5.23
3,C1-C2-C4-N5 118°; C2-C4-N5-C6 -66°; C4-N5-C7-C8 4°; C7-C8-P9-C10 -127°,6.28
4,C1-C2-C4-N5 -143°; C2-C4-N5-C6 -143°; C4-N5-C7-C8 -9°; C7-C8-P9-C10 127°,7.41
5,C1-C2-C4-N5 -120°; C2-C4-N5-C6 61°; C4-N5-C7-C8 157°; C7-C8-P9-C10 -42°,13.56

C=C(C)CN(C)/C=C\P(C)C

conformer,shape,ΔE (kJ/mol)
1,C1-C2-C4-N5 0°; C2-C4-N5-C6 -86°; C4-N5-C7-C8 3°; C7-C8-P9-C10 137°,0.00
2,C1-C2-C4-N5 -122°; C2-C4-N5-C6 63°; C4-N5-C7-C8 159°; C7-C8-P9-C10 129°,2.11
3,C1-C2-C4-N5 120°; C2-C4-N5-C6 -63°; C4-N5-C7-C8 -160°; C7-C8-P9-C10 136°,2.16
4,C1-C2-C4-N5 -121°; C2-C4-N5-C6 63°; C4-N5-C7-C8 158°; C7-C8-P9-C10 132°,2.16
5,C1-C2-C4-N5 -127°; C2-C4-N5-C6 -95°; C4-N5-C7-C8 -163°; C7-C8-P9-C10 135°,7.39